Calculated electron affinities of radicals (isolated molecules, 298.15 K, ±2 kJ/mol)

radical	anion	electron affinity (kJ/mol)
[NH]Cc1ccc(C=O)o1	[NH-]Cc1ccc(C=O)o1	140.6